# Tautomers (calculated, gas phase, 298.15 K, ±3 kJ/mol)

tautomer A,tautomer B,ΔH (A to B) (kJ/mol),ΔG (A to B) (kJ/mol),B at equilibrium (%)
O=CCC(O)=Cc1ccccc1,O=CCC(=O)Cc1ccccc1,-28.6,-30.6,>99
O=C(C=CO)Cc1ccccc1,O=CCC(=O)Cc1ccccc1,16.2,11.6,<1
O=CC=C(O)Cc1ccccc1,O=CCC(=O)Cc1ccccc1,16.4,11.4,<1
OC=CC(O)=Cc1ccccc1,O=CCC(=O)Cc1ccccc1,-35.1,-39.6,>99
COCN(C)C(=O)C=C1C=CNC=C1,COCN(C)C(=O)Cc1ccncc1,-57.3,-57.8,>99
COCN(C)C(O)=Cc1ccncc1,COCN(C)C(=O)Cc1ccncc1,-76.1,-79.1,>99
Cc1ccc2[nH]c(C(C)(C)C)nc2c1,Cc1ccc2nc(C(C)(C)C)[nH]c2c1,-0.7,-0.7,57
CSC1=C(O)CCC(Cc2ccccc2)C1,CSC1CC(Cc2ccccc2)CCC1=O,-19.2,-20.1,>99
CSC1CC(Cc2ccccc2)CC=C1O,CSC1CC(Cc2ccccc2)CCC1=O,-35.7,-37.3,>99